# Isomers of C8H6ClN (calculated, isolated molecules, 298.15 K, ±0.5 kcal/mol)

isomer: enthalpy above the lowest of these (kcal/mol)
- N#CCc1cccc(Cl)c1: 9.1
- N#CCc1ccc(Cl)cc1: 9.1
- N#Cc1cccc(CCl)c1: 7.9
- Clc1cc2ccccc2[nH]1: 1.9
- Clc1ccc2cc[nH]c2c1: 0.0